Computed reaction enthalpies from bond strengths (gas phase, 298.15 K, bond dissociation enthalpies in kJ/mol, ±2 kJ/mol)

Cc1ccnc(Cc2ccccc2)c1 + N → Nc1ccnc(Cc2ccccc2)c1 + C; broken C-C in Cc1ccnc(Cc2ccccc2)c1 432, N-H in N 449; formed C-N in Nc1ccnc(Cc2ccccc2)c1 443, C-H in C 438; ΔH 881 - 881 = 0 kJ/mol

O=C(CCl)OCF + Br → ClCBr + O=COCF; broken C-C in O=C(CCl)OCF 366, Br-H in Br 365; formed C-Br in ClCBr 270, C-H in O=COCF 413; ΔH 731 - 683 = 48 kJ/mol

C=CCC=CC(=O)CCC + OO → C=CCC=CC(=O)CCO + CO; broken C-C in C=CCC=CC(=O)CCC 373, O-O in OO 210; formed C-O in C=CCC=CC(=O)CCO 403, C-O in CO 384; ΔH 583 - 787 = -204 kJ/mol